## Proton affinities of c1cnc2nscc2c1 (computed, isolated molecules, 298.15 K, machine-learned potential, ±0.02 eV)

ion formed,atom,proton affinity (eV)
c1c[nH+]c2nscc2c1,N,9.723
c1cnc2[nH+]scc2c1,N,9.393